# Bond strengths, computed (gas phase, 298.15 K, from a machine-learned potential, ±1.8 kJ/mol)

## N#CCc1cnc[nH]1

{"bond": "C-C", "radicals_formed": "[C]#N + [CH2]c1cnc[nH]1", "bond_dissociation_enthalpy_kj_per_mol": 439.8}
{"bond": "C-C", "radicals_formed": "[CH2]C#N + [c]1cnc[nH]1", "bond_dissociation_enthalpy_kj_per_mol": 429.2}
{"bond": "C-H", "radicals_formed": "N#C[CH]c1cnc[nH]1 + hydrogen atom, [H]", "bond_dissociation_enthalpy_kj_per_mol": 330.2}
{"bond": "C-H", "radicals_formed": "N#CCc1[c]nc[nH]1 + hydrogen atom, [H]", "bond_dissociation_enthalpy_kj_per_mol": 491.9}
{"bond": "C-H", "radicals_formed": "N#CCc1cn[c][nH]1 + hydrogen atom, [H]", "bond_dissociation_enthalpy_kj_per_mol": 490.2}
{"bond": "N-H", "radicals_formed": "N#CCC1=CN=C[N]1 + hydrogen atom, [H]", "bond_dissociation_enthalpy_kj_per_mol": 402.1}

## N#Cc1cnc[nH]1

{"bond": "C-C", "radicals_formed": "[C]#N + [c]1cnc[nH]1", "bond_dissociation_enthalpy_kj_per_mol": 586.5}
{"bond": "C-H", "radicals_formed": "N#Cc1[c]nc[nH]1 + hydrogen atom, [H]", "bond_dissociation_enthalpy_kj_per_mol": 495.6}
{"bond": "C-H", "radicals_formed": "N#Cc1cn[c][nH]1 + hydrogen atom, [H]", "bond_dissociation_enthalpy_kj_per_mol": 491.9}
{"bond": "N-H", "radicals_formed": "N#CC1=CN=C[N]1 + hydrogen atom, [H]", "bond_dissociation_enthalpy_kj_per_mol": 411.1}

## O=Cc1cnc[nH]1

{"bond": "C-C", "radicals_formed": "formyl radical, [CH]=O + [c]1cnc[nH]1", "bond_dissociation_enthalpy_kj_per_mol": 458.9}
{"bond": "C-H", "radicals_formed": "O=[C]c1cnc[nH]1 + hydrogen atom, [H]", "bond_dissociation_enthalpy_kj_per_mol": 386.1}
{"bond": "C-H", "radicals_formed": "O=Cc1[c]nc[nH]1 + hydrogen atom, [H]", "bond_dissociation_enthalpy_kj_per_mol": 490.4}
{"bond": "C-H", "radicals_formed": "O=Cc1cn[c][nH]1 + hydrogen atom, [H]", "bond_dissociation_enthalpy_kj_per_mol": 491.3}
{"bond": "N-H", "radicals_formed": "O=CC1=CN=C[N]1 + hydrogen atom, [H]", "bond_dissociation_enthalpy_kj_per_mol": 420.0}